Computed enthalpies of isomers (isolated molecules, 298.15 K, from a machine-learned potential, ±0.011 eV):

C12H21N5O:

isomer,ΔH relative to the lowest isomer listed (eV)
CC(C)(C)[C@@H]1CNCC[C@@H]1NC(=O)n1cnnc1,0.026
CC(C)(C)[C@@H]1CNCC[C@H]1NC(=O)n1cnnc1,0.000

C9H17NO:

isomer,ΔH relative to the lowest isomer listed (eV)
CC(C)[C@@H]1C[C@H](N)CCC1=O,0.010
CC(C)[C@@H]1C[C@@H](N)CCC1=O,0.000